Bonds broken and formed, calculated (gas phase, 298.15 K, bond dissociation enthalpies in kcal/mol, machine-learned potential, ±0.5 kcal/mol)

CC(=O)CC(=O)OCNC(C)=O + CCl -> C + CC(=O)CC(=O)OCNC(=O)CCl: ΔH -1.9 kcal/mol
  broken: H-C in CC(=O)CC(=O)OCNC(C)=O 100.8, C-Cl in CCl 83.6
  formed: H-C in C 104.7, C-Cl in CC(=O)CC(=O)OCNC(=O)CCl 81.6

CC(=O)CC(=O)OCO + N -> CC(=O)C(N)C(=O)OCO + [H][H]: ΔH 16.5 kcal/mol
  broken: C-H in CC(=O)CC(=O)OCO 92.6, N-H in N 107.2
  formed: C-N in CC(=O)C(N)C(=O)OCO 79.2, H-H in [H][H] 104.1